Electron affinities of radicals, computed (gas phase, 298.15 K, ±2 kJ/mol)

radical: anion | electron affinity (kJ/mol)
- COc1ccc(C(Br)CC[NH])cc1: COc1ccc(C(Br)CC[NH-])cc1 | 120
- COc1ccc(C(Br)CC[O])cc1: COc1ccc(C(Br)CC[O-])cc1 | 228